Molecules in contact, computed (isolated molecules, best geometry found, against the relaxed molecules far apart, machine-learned potential, ±0.004 eV):

pair	binding energy (eV)	closest contact
NCS(=O)(=O)O with bromomethane (CBr)	0.238	O···H 2.30 Å
bromomethane (CBr) with benzonitrile (N#Cc1ccccc1)	0.175	H···N 2.40 Å
CC(=O)/C=C/S with furan (c1ccoc1)	0.176	H···C 2.64 Å

16
NCS(=O)(=O)O and CBr, binding energy 0.238 eV
N 1.850 0.262 -0.266
C 1.095 -0.963 -0.454
S 0.281 -1.312 1.090
O -0.580 -0.211 1.376
O -0.212 -2.641 1.109
O 1.518 -1.270 2.067
H 1.258 1.063 -0.445
H 2.631 0.300 -0.905
H 0.308 -0.919 -1.208
H 1.755 -1.804 -0.651
H 1.975 -0.430 1.885
C -2.523 1.564 -0.587
Br -1.076 1.785 -1.865
H -3.232 0.875 -1.028
H -2.962 2.541 -0.436
H -2.088 1.162 0.319

18
CBr and N#Cc1ccccc1, binding energy 0.175 eV
C -0.440 4.217 0.362
Br 0.621 3.211 1.638
H -1.341 4.532 0.873
H -0.663 3.558 -0.467
H 0.155 5.067 0.053
N -1.021 1.529 -1.693
C -0.655 0.541 -1.212
C -0.203 -0.686 -0.620
C 0.410 -0.662 0.634
C 0.846 -1.853 1.199
C 0.671 -3.055 0.520
C 0.059 -3.073 -0.729
C -0.381 -1.889 -1.305
H 0.539 0.281 1.145
H 1.322 -1.842 2.168
H 1.013 -3.979 0.965
H -0.076 -4.007 -1.255
H -0.857 -1.888 -2.275

21
CC(=O)/C=C/S and c1ccoc1, binding energy 0.176 eV
C -2.424 -2.506 2.531
C -1.568 -1.808 1.507
O -1.116 -2.396 0.542
C -1.318 -0.368 1.742
C -0.604 0.327 0.845
S -0.225 2.014 0.987
H -3.406 -2.034 2.572
H -2.528 -3.555 2.274
H -1.976 -2.407 3.520
H -1.723 0.092 2.634
H -0.229 -0.185 -0.030
H 0.454 2.105 -0.163
C 1.500 2.031 -2.583
C 1.059 0.669 -2.498
C 1.957 0.034 -1.706
O 2.922 0.895 -1.290
C 2.629 2.104 -1.835
H 1.043 2.837 -3.128
H 0.197 0.227 -2.964
H 2.045 -0.978 -1.356
H 3.310 2.902 -1.602